# Enthalpies of homolysis, computed (gas phase, 298.15 K, ±0.6 kcal/mol)

## O=P(O)(O)OP(=O)(O)OCc1ccc(F)cc1

bond,radicals formed,enthalpy of homolysis (kcal/mol)
O-P,O=[P](O)OP(=O)(O)OCc1ccc(F)cc1 + [OH],127.9
O-P,O=[P](OCc1ccc(F)cc1)OP(=O)(O)O + [OH],126.9
C-F,O=P(O)(O)OP(=O)(O)OCc1cc[c]cc1 + [F],125.7
O-P,[O]P(=O)(O)O + O=[P](O)OCc1ccc(F)cc1,123.9
O-P,O=[P](O)O + [O]P(=O)(O)OCc1ccc(F)cc1,123.7
O-H,[O]P(=O)(OCc1ccc(F)cc1)OP(=O)(O)O + [H],120.1
O-H,[O]P(=O)(O)OP(=O)(O)OCc1ccc(F)cc1 + [H],117.5
O-P,O=[P](O)OP(=O)(O)O + [O]Cc1ccc(F)cc1,117.2
C-H,O=P(O)(O)OP(=O)(O)OCc1c[c]c(F)cc1 + [H],115.6
C-H,O=P(O)(O)OP(=O)(O)OCc1[c]cc(F)cc1 + [H],113.5
C-C,[CH2]OP(=O)(O)OP(=O)(O)O + Fc1cc[c]cc1,106.9
C-H,O=P(O)(O)OP(=O)(O)O[CH]c1ccc(F)cc1 + [H],87.5
C-O,[O]P(=O)(O)OP(=O)(O)O + [CH2]c1ccc(F)cc1,85.0

## O=P(O)(O)OP(=O)(O)OCc1ccccc1

bond,radicals formed,enthalpy of homolysis (kcal/mol)
O-P,O=[P](OCc1ccccc1)OP(=O)(O)O + [OH],127.5
O-P,O=[P](O)OP(=O)(O)OCc1ccccc1 + [OH],127.0
O-P,O=[P](O)O + [O]P(=O)(O)OCc1ccccc1,124.6
O-P,[O]P(=O)(O)O + O=[P](O)OCc1ccccc1,123.8
O-H,[O]P(=O)(OCc1ccccc1)OP(=O)(O)O + [H],122.1
O-H,[O]P(=O)(O)OP(=O)(O)OCc1ccccc1 + [H],119.3
O-P,O=[P](O)OP(=O)(O)O + [O]Cc1ccccc1,117.7
C-H,O=P(O)(O)OP(=O)(O)OCc1[c]cccc1 + [H],113.6
C-H,O=P(O)(O)OP(=O)(O)OCc1c[c]ccc1 + [H],113.3
C-H,O=P(O)(O)OP(=O)(O)OCc1cc[c]cc1 + [H],112.6
C-C,[CH2]OP(=O)(O)OP(=O)(O)O + [c]1ccccc1,106.7
C-H,O=P(O)(O)OP(=O)(O)O[CH]c1ccccc1 + [H],87.6
C-O,[O]P(=O)(O)OP(=O)(O)O + [CH2]c1ccccc1,85.5